# Bonds broken and formed, computed (gas phase, 298.15 K, bond dissociation enthalpies in kcal/mol, ±0.5 kcal/mol)

COCC1C=CC=CC1=O + methane (C) → dimethyl ether (COC) + CC1C=CC=CC1=O
Broken: O-C in COCC1C=CC=CC1=O 86.5, C-H in methane (C) 104.7
Formed: O-C in dimethyl ether (COC) 83.5, C-H in CC1C=CC=CC1=O 102.1
ΔH = 191.2 - 185.6 = 5.6 kcal/mol